## Computed conformers of COB(O/C=N\O[C@@H](C)CNN)n1ccc(Oc2nncs2)n1 (gas phase, atoms numbered as in the SMILES, hydrogens last, ±0.004 eV)

conformer	shape	energy above the lowest (eV)
1	C1-O2-B3-O4 20°; O2-B3-O4-C5 -123°; B3-O4-C5-N6 21°; C5-N6-O7-C8 -154°; N6-O7-C8-C9 167°	0.000
2	C1-O2-B3-O4 -180°; O2-B3-O4-C5 -5°; B3-O4-C5-N6 180°; C5-N6-O7-C8 177°; N6-O7-C8-C9 71°	0.058
3	C1-O2-B3-O4 -179°; O2-B3-O4-C5 -2°; B3-O4-C5-N6 176°; C5-N6-O7-C8 178°; N6-O7-C8-C9 -68°	0.070
4	C1-O2-B3-O4 -3°; O2-B3-O4-C5 172°; B3-O4-C5-N6 171°; C5-N6-O7-C8 176°; N6-O7-C8-C9 169°	0.095
5	C1-O2-B3-O4 168°; O2-B3-O4-C5 130°; B3-O4-C5-N6 -31°; C5-N6-O7-C8 165°; N6-O7-C8-C9 51°	0.168